Conformers (computed, isolated molecules, atoms numbered as in the SMILES, hydrogens last, from a machine-learned potential, ±0.4 kJ/mol)

**C=C[C@H](CC(C)=O)N/C=C/c1ccc(OC)cc1**

conformer: shape, relative energy (kJ/mol)
- 1: C1-C2-C3-C4 -109°; C2-C3-C4-C5 -63°; C3-C4-C5-C6 166°; C2-C3-N8-C9 -71°; C3-N8-C9-C10 -11°; hydrogen bond N8-H···O7 2.17 Å, 0.00
- 2: C1-C2-C3-C4 136°; C2-C3-C4-C5 178°; C3-C4-C5-C6 160°; C2-C3-N8-C9 77°; C3-N8-C9-C10 136°, 1.31
- 3: C1-C2-C3-C4 -113°; C2-C3-C4-C5 175°; C3-C4-C5-C6 -173°; C2-C3-N8-C9 -58°; C3-N8-C9-C10 -145°; hydrogen bond N8-H···O7 2.18 Å, 1.89
- 4: C1-C2-C3-C4 -106°; C2-C3-C4-C5 -61°; C3-C4-C5-C6 169°; C2-C3-N8-C9 -167°; C3-N8-C9-C10 17°, 4.02
- 5: C1-C2-C3-C4 -113°; C2-C3-C4-C5 -176°; C3-C4-C5-C6 -53°; C2-C3-N8-C9 -69°; C3-N8-C9-C10 -11°, 4.43

**C=C[C@H](CC(C)=O)N/C=C\c1ccncc1**

- 1: C1-C2-C3-C4 -114°; C2-C3-C4-C5 175°; C3-C4-C5-C6 -177°; C2-C3-N8-C9 -56°; C3-N8-C9-C10 -150°; hydrogen bond N8-H···O7 2.24 Å, 0.00
- 2: C1-C2-C3-C4 -118°; C2-C3-C4-C5 -170°; C3-C4-C5-C6 -70°; C2-C3-N8-C9 -60°; C3-N8-C9-C10 163°, 3.56
- 3: C1-C2-C3-C4 135°; C2-C3-C4-C5 -64°; C3-C4-C5-C6 160°; C2-C3-N8-C9 -152°; C3-N8-C9-C10 -155°; hydrogen bond N8-H···O7 2.24 Å, 4.08
- 4: C1-C2-C3-C4 2°; C2-C3-C4-C5 74°; C3-C4-C5-C6 -157°; C2-C3-N8-C9 -163°; C3-N8-C9-C10 -153°, 6.14
- 5: C1-C2-C3-C4 -110°; C2-C3-C4-C5 -76°; C3-C4-C5-C6 83°; C2-C3-N8-C9 -67°; C3-N8-C9-C10 -160°, 10.08